Calculated conformers (isolated molecules, atoms numbered as in the SMILES, hydrogens last, ±0.4 kJ/mol)

**C#C[C@H]1O[C@H]1CCl**

conformer	shape	ΔE (kJ/mol)
1	O4-C5-C6-Cl7 165°	0.00
2	O4-C5-C6-Cl7 -82°	2.66

**C#C[C@H]1O[C@@H]1CCl**

conformer	shape	ΔE (kJ/mol)
1	O4-C5-C6-Cl7 -162°	0.00
2	O4-C5-C6-Cl7 82°	2.03
3	O4-C5-C6-Cl7 -48°	3.46

**COC(=O)CC(=O)COC(F)(F)F**

conformer	shape	ΔE (kJ/mol)
1	C1-O2-C3-O4 0°; O2-C3-C5-C6 -166°; C3-C5-C6-O7 -122°; C5-C6-C8-O9 21°; C6-C8-O9-C10 -168°	0.00
2	C1-O2-C3-O4 0°; O2-C3-C5-C6 -164°; C3-C5-C6-O7 -125°; C5-C6-C8-O9 21°; C6-C8-O9-C10 92°	0.64
3	C1-O2-C3-O4 -2°; O2-C3-C5-C6 -23°; C3-C5-C6-O7 124°; C5-C6-C8-O9 -11°; C6-C8-O9-C10 159°	2.59

**CN(C)/C(=N/O)[C@]1(C)C[C@H]1NC(=O)N[C@@H]1CCCC[C@H]1N**

conformer	shape	ΔE (kJ/mol)
1	C1-N2-C4-N5 136°; C4-N5-O6-H28 -179°; N2-C4-C7-C8 107°; C9-C10-N11-C12 -85°; C10-N11-C12-O13 -161°; N14 on C15 equatorial; N21 on C20 equatorial	0.00
2	C1-N2-C4-N5 -133°; C4-N5-O6-H28 180°; N2-C4-C7-C8 -110°; C9-C10-N11-C12 160°; C10-N11-C12-O13 -11°; N14 on C15 axial; N21 on C20 axial	10.67
3	C1-N2-C4-N5 2°; C4-N5-O6-H28 180°; N2-C4-C7-C8 -111°; C9-C10-N11-C12 156°; C10-N11-C12-O13 -9°	27.85
4	C1-N2-C4-N5 -1°; C4-N5-O6-H28 -169°; N2-C4-C7-C8 111°; C9-C10-N11-C12 -170°; C10-N11-C12-O13 -4°; N14 on C15 axial; N21 on C20 axial	29.66
5	C1-N2-C4-N5 -132°; C4-N5-O6-H28 -180°; N2-C4-C7-C8 -110°; C9-C10-N11-C12 157°; C10-N11-C12-O13 -11°; hydrogen bond N21-H···O13 2.09 Å	30.59

**CN(C)/C(=N/O)[C@]1(C)C[C@@H]1NC(=O)N[C@H]1CCCC[C@@H]1N**

conformer	shape	ΔE (kJ/mol)
1	C1-N2-C4-N5 -5°; C4-N5-O6-H28 -179°; N2-C4-C7-C8 -99°; C9-C10-N11-C12 -175°; C10-N11-C12-O13 -10°; N14 on C15 equatorial; N21 on C20 equatorial	0.00
2	C1-N2-C4-N5 -137°; C4-N5-O6-H28 -179°; N2-C4-C7-C8 -106°; C9-C10-N11-C12 176°; C10-N11-C12-O13 -14°; N14 on C15 equatorial; N21 on C20 equatorial	0.84
3	C1-N2-C4-N5 137°; C4-N5-O6-H28 175°; N2-C4-C7-C8 108°; C9-C10-N11-C12 84°; C10-N11-C12-O13 -8°; hydrogen bond N11-H···O6 2.19 Å; hydrogen bond N21-H···O13 2.10 Å	13.31
4	C1-N2-C4-N5 0°; C4-N5-O6-H28 175°; N2-C4-C7-C8 107°; C9-C10-N11-C12 83°; C10-N11-C12-O13 -9°; hydrogen bond N11-H···O6 2.20 Å	14.26
5	C1-N2-C4-N5 -2°; C4-N5-O6-H28 179°; N2-C4-C7-C8 -102°; C9-C10-N11-C12 127°; C10-N11-C12-O13 -7°; hydrogen bond N21-H···O13 2.16 Å	31.20

**CN(C)/C(=N/O)[C@]1(C)C[C@@H]1NC(=O)N[C@@H]1CCCC[C@H]1N**

conformer	shape	ΔE (kJ/mol)
1	C1-N2-C4-N5 137°; C4-N5-O6-H28 176°; N2-C4-C7-C8 108°; C9-C10-N11-C12 67°; C10-N11-C12-O13 -5°; N14 on C15 equatorial; N21 on C20 equatorial; hydrogen bond N11-H···O6 2.22 Å	0.00
2	C1-N2-C4-N5 0°; C4-N5-O6-H28 174°; N2-C4-C7-C8 108°; C9-C10-N11-C12 78°; C10-N11-C12-O13 -8°; N14 on C15 axial; N21 on C20 axial; hydrogen bond N11-H···O6 2.22 Å	13.64
3	C1-N2-C4-N5 -1°; C4-N5-O6-H28 179°; N2-C4-C7-C8 -101°; C9-C10-N11-C12 116°; C10-N11-C12-O13 -5°; N14 on C15 equatorial; N21 on C20 equatorial	13.67
4	C1-N2-C4-N5 -8°; C4-N5-O6-H28 170°; N2-C4-C7-C8 85°; C9-C10-N11-C12 78°; C10-N11-C12-O13 -9°; N14 on C15 equatorial; N21 on C20 equatorial; hydrogen bond N11-H···O6 2.07 Å	15.26
5	C1-N2-C4-N5 -137°; C4-N5-O6-H28 -179°; N2-C4-C7-C8 -106°; C9-C10-N11-C12 178°; C10-N11-C12-O13 -15°; N14 on C15 axial; N21 on C20 axial	20.97